# Calculated acidities (isolated molecules, 298.15 K, machine-learned potential, ±1.9 kJ/mol)

## C#CC(CN)CC#N

ion formed	atom	deprotonation enthalpy (kJ/mol)
C#CC([CH-]C#N)CN	C	1525.6
[C-]#CC(CN)CC#N	C	1527.9
C#CC(C[NH-])CC#N	N	1578.9

## C#CCC(O)CC=O

ion formed	atom	deprotonation enthalpy (kJ/mol)
C#CCC(O)[CH-]C=O	C	1470.5
C#CCC([O-])CC=O	O	1519.4
[C-]#CCC(O)CC=O	C	1544.8

## OCOCC(F)(F)F

ion formed	atom	deprotonation enthalpy (kJ/mol)
[O-]COCC(F)(F)F	O	1485.0

## C#CCC(O)(O)C1CO1

ion formed	atom	deprotonation enthalpy (kJ/mol)
C#CCC([O-])(O)C1CO1	O	1486.1
[C-]#CCC(O)(O)C1CO1	C	1543.2

## CNc1ccncc1O

ion formed	atom	deprotonation enthalpy (kJ/mol)
CNc1ccncc1[O-]	O	1432.7
C[N-]c1ccncc1O	N	1453.4

## O=[N+]([O-])CC#CCCl

ion formed	atom	deprotonation enthalpy (kJ/mol)
O=[N+]([O-])[CH-]C#CCCl	C	1394.1

## CCNS(=O)(=O)COC

ion formed	atom	deprotonation enthalpy (kJ/mol)
CC[N-]S(=O)(=O)COC	N	1447.4
CCNS(=O)(=O)[CH-]OC	C	1544.5

## Oc1ccccc1Cl

ion formed	atom	deprotonation enthalpy (kJ/mol)
[O-]c1ccccc1Cl	O	1439.8